Isomers (calculated, gas phase, 298.15 K):

C7H13NOS (±0.8 kJ/mol):

isomer: enthalpy above the lowest of these (kJ/mol)
- C=C[C@@H](OC/C=C\N)SC: 0
- C=C[C@@H](OC/C=C/N)SC: 2

C7H10F2O3 (±2 kJ/mol):

- CC(=O)[C@@H](O)CC(=O)CC(F)F: 0
- COC[C@@H]1COC(=O)[C@H]1C(F)F: 22
- O=C(/C=C/CCO)OCC(F)F: 47
- COCCC(=O)C(=O)CC(F)F: 84
- O=C(/C=C/[C@@H](O)CCO)C(F)F: 104
- COC[C@@H](O)/C=C/C(=O)C(F)F: 144

C13H21N5S (±1.2 kJ/mol):

- C(=N\[C@@H]1CCS[C@@H]2CCCC[C@H]2CC1)/c1nnn[nH]1: 0
- C(=N\[C@@H]1CCS[C@@H]2CCCC[C@@H]2CC1)/c1nnn[nH]1: 17
- C(=N/[C@@H]1CCS[C@@H]2CCCC[C@H]2CC1)/c1nnn[nH]1: 20
- C(=N/[C@@H]1CCS[C@H]2CCCC[C@@H]2CC1)/c1nnn[nH]1: 32

C7H7BrF2 (±0.8 kJ/mol):

- FC(F)[C@H]1C=C[C@@H](Br)C=C1: 0
- FC(F)[C@H]1C=C[C@H](Br)C=C1: 1

C13H18OSi (±1 kJ/mol):

- C[Si](C)(C)CC(=O)/C=C/c1ccccc1: 0
- C[Si](C)(C)CC(=O)/C=C\c1ccccc1: 19

C13H20N6O (±4 kJ/mol):

- CCN[C@@H](CN)N(COc1ccccc1)c1nnc[nH]1: 0
- C/C(=C/[C@@H]1CCNCN1)c1cnc([C@H](N)/C=N/O)cn1: 150

C16H24N4O (±1.3 kJ/mol):

- C[C@@H](c1ccnnn1)[C@@H]1CC[C@]23CC[C@@H]2CCNCO[C@H]13: 0
- C[C@@H](c1ccnnn1)[C@@H]1CC[C@@]23CC[C@H]2CCNCO[C@@H]13: 10
- C[C@@H](c1ccnnn1)[C@@H]1CC[C@@]23CC[C@@H]2CCNCO[C@H]13: 18
- C[C@@H](c1ccnnn1)[C@@H]1CC[C@@]23CC[C@H]2CCNCO[C@H]13: 54

C8H14O (±0.8 kJ/mol):

- C[C@H]1CC[C@H](C=O)CC1: 0
- C[C@H]1CC[C@@H](C=O)CC1: 2